Computed bond lengths and angles of CC(=O)O[C@H](CCCl)C(C)C (isolated molecules, atoms numbered as in the SMILES, hydrogens last)

bond	length (Å)
C1-C2	1.500
C2=O3	1.203
C2-O4	1.348
O4-C5	1.448
C5-C6	1.516
C6-C7	1.514
C7-Cl8	1.790
C5-C9	1.528
C9-C10	1.525
C9-C11	1.524

angle	value (degrees)
C1-C2-O3	125.4
C1-C2-O4	110.7
O3-C2-O4	124.0
C2-O4-C5	116.3
O4-C5-C6	105.4
O4-C5-C9	109.9
C6-C5-C9	114.8
C5-C6-C7	113.5
C6-C7-Cl8	111.7
C5-C9-C10	110.7
C5-C9-C11	112.9
C10-C9-C11	111.2